Computed bond dissociation enthalpies (gas phase, 298.15 K, ±2 kJ/mol)

CC(=O)Cc1cc(C2CC2)[nH]n1:

bond: radicals formed; bond dissociation enthalpy (kJ/mol)
- C-H: CC(=O)Cc1[c]c(C2CC2)[nH]n1 + hydrogen atom, [H]; 505.1
- C-C: CC(=O)Cc1c[c][nH]n1 + [CH]1CC1; 502.2
- C-H: CC(=O)Cc1cc(C2[CH]C2)[nH]n1 + hydrogen atom, [H]; 453.9
- C-C: [CH2]C(C)=O + [c]1cc(C2CC2)[nH]n1; 431.7
- N-H: CC(=O)CC1=N[N]C(C2CC2)=C1 + hydrogen atom, [H]; 417.3
- C-H: CC(=O)Cc1cc([C]2CC2)[nH]n1 + hydrogen atom, [H]; 410.5
- C-H: [CH2]C(=O)Cc1cc(C2CC2)[nH]n1 + hydrogen atom, [H]; 401.9
- C-C: methyl radical, [CH3] + O=[C]Cc1cc(C2CC2)[nH]n1; 356.2
- C-H: CC(=O)[CH]c1cc(C2CC2)[nH]n1 + hydrogen atom, [H]; 349.8
- C-C: acetyl radical, C[C]=O + [CH2]c1cc(C2CC2)[nH]n1; 308.7

CC(=O)Cc1cc(CCO)[nH]n1:

- C-H: CC(=O)Cc1[c]c(CCO)[nH]n1 + hydrogen atom, [H]; 505.2
- C-C: CC(=O)Cc1c[c][nH]n1 + [CH2]CO; 473.6
- O-H: CC(=O)Cc1cc(CC[O])[nH]n1 + hydrogen atom, [H]; 443.2
- N-H: CC(=O)CC1=N[N]C(CCO)=C1 + hydrogen atom, [H]; 441.3
- C-C: [CH2]C(C)=O + OCCc1c[c]n[nH]1; 432.3
- C-O: [CH2]Cc1cc(CC(C)=O)n[nH]1 + hydroxyl radical, [OH]; 404.1
- C-H: CC(=O)Cc1cc(C[CH]O)[nH]n1 + hydrogen atom, [H]; 402.5
- C-H: [CH2]C(=O)Cc1cc(CCO)[nH]n1 + hydrogen atom, [H]; 401.7
- C-H: CC(=O)Cc1cc([CH]CO)[nH]n1 + hydrogen atom, [H]; 371.9
- C-H: CC(=O)[CH]c1cc(CCO)[nH]n1 + hydrogen atom, [H]; 357.3
- C-C: methyl radical, [CH3] + O=[C]Cc1cc(CCO)[nH]n1; 356.1
- C-C: [CH2]c1cc(CC(C)=O)n[nH]1 + [CH2]O; 322.1
- C-C: acetyl radical, C[C]=O + [CH2]c1cc(CCO)[nH]n1; 309.3